Conformers, computed (isolated molecules, atoms numbered as in the SMILES, hydrogens last, ±0.1 kcal/mol)

C[Si](C)(C)OC/C(=N/c1cccnc1)[C@@]12CCN[C@@H]1COCC2:

| conformer | shape | ΔE (kcal/mol) |
| --- | --- | --- |
| 1 | C1-Si2-O5-C6 173°; Si2-O5-C6-C7 -97°; O5-C6-C7-N8 126°; C7-N8-C9-C10 -106°; C6-C7-C15-C16 90°; C7 on C15 axial; C16 on C15 equatorial; N18 on C19 axial | 0.00 |
| 2 | C1-Si2-O5-C6 57°; Si2-O5-C6-C7 176°; O5-C6-C7-N8 105°; C7-N8-C9-C10 110°; C6-C7-C15-C16 -83°; C7 on C15 axial; C16 on C15 equatorial; N18 on C19 axial | 0.75 |
| 3 | C1-Si2-O5-C6 -160°; Si2-O5-C6-C7 93°; O5-C6-C7-N8 -9°; C7-N8-C9-C10 113°; C6-C7-C15-C16 -86°; C7 on C15 axial; C16 on C15 equatorial; N18 on C19 axial | 1.24 |
| 4 | C1-Si2-O5-C6 46°; Si2-O5-C6-C7 -95°; O5-C6-C7-N8 11°; C7-N8-C9-C10 86°; C6-C7-C15-C16 88°; C7 on C15 axial; C16 on C15 equatorial; N18 on C19 axial | 2.38 |
| 5 | C1-Si2-O5-C6 -59°; Si2-O5-C6-C7 -97°; O5-C6-C7-N8 117°; C7-N8-C9-C10 85°; C6-C7-C15-C16 97° | 3.11 |

C[Si](C)(C)OC/C(=N/c1cccnc1)[C@@]12CCN[C@H]1COCC2:

| conformer | shape | ΔE (kcal/mol) |
| --- | --- | --- |
| 1 | C1-Si2-O5-C6 176°; Si2-O5-C6-C7 -173°; O5-C6-C7-N8 86°; C7-N8-C9-C10 95°; C6-C7-C15-C16 -112°; C7 on C15 axial; C16 on C15 equatorial; N18 on C19 equatorial | 0.00 |
| 2 | C1-Si2-O5-C6 60°; Si2-O5-C6-C7 -100°; O5-C6-C7-N8 114°; C7-N8-C9-C10 -111°; C6-C7-C15-C16 111° | 3.92 |
| 3 | C1-Si2-O5-C6 68°; Si2-O5-C6-C7 -96°; O5-C6-C7-N8 110°; C7-N8-C9-C10 86°; C6-C7-C15-C16 116° | 4.14 |

C[Si](C)(C)OC/C(=N\c1cccnc1)[C@@]12CCN[C@@H]1COCC2:

| conformer | shape | ΔE (kcal/mol) |
| --- | --- | --- |
| 1 | C1-Si2-O5-C6 51°; Si2-O5-C6-C7 -163°; O5-C6-C7-N8 78°; C7-N8-C9-C10 -100°; C6-C7-C15-C16 -65°; C7 on C15 axial; C16 on C15 equatorial; N18 on C19 axial | 0.00 |
| 2 | C1-Si2-O5-C6 -60°; Si2-O5-C6-C7 -169°; O5-C6-C7-N8 86°; C7-N8-C9-C10 109°; C6-C7-C15-C16 49°; C7 on C15 axial; C16 on C15 equatorial; N18 on C19 axial | 1.03 |
| 3 | C1-Si2-O5-C6 65°; Si2-O5-C6-C7 -152°; O5-C6-C7-N8 132°; C7-N8-C9-C10 117°; C6-C7-C15-C16 86°; C7 on C15 axial; C16 on C15 equatorial; N18 on C19 axial | 1.34 |
| 4 | C1-Si2-O5-C6 65°; Si2-O5-C6-C7 -142°; O5-C6-C7-N8 141°; C7-N8-C9-C10 107°; C6-C7-C15-C16 -35°; C7 on C15 axial; C16 on C15 equatorial; N18 on C19 axial | 2.30 |
| 5 | C1-Si2-O5-C6 -62°; Si2-O5-C6-C7 -171°; O5-C6-C7-N8 88°; C7-N8-C9-C10 113°; C6-C7-C15-C16 -179° | 4.31 |

C[Si](C)(C)OC/C(=N\c1cccnc1)[C@@]12CCN[C@H]1COCC2:

| conformer | shape | ΔE (kcal/mol) |
| --- | --- | --- |
| 1 | C1-Si2-O5-C6 169°; Si2-O5-C6-C7 -163°; O5-C6-C7-N8 69°; C7-N8-C9-C10 -101°; C6-C7-C15-C16 -96°; C7 on C15 axial; C16 on C15 equatorial; N18 on C19 equatorial | 0.00 |
| 2 | C1-Si2-O5-C6 -70°; Si2-O5-C6-C7 -172°; O5-C6-C7-N8 84°; C7-N8-C9-C10 105°; C6-C7-C15-C16 -63°; C7 on C15 axial; C16 on C15 equatorial; N18 on C19 equatorial | 1.07 |
| 3 | C1-Si2-O5-C6 122°; Si2-O5-C6-C7 173°; O5-C6-C7-N8 -85°; C7-N8-C9-C10 85°; C6-C7-C15-C16 -56°; C7 on C15 axial; C16 on C15 equatorial; N18 on C19 equatorial | 2.19 |
| 4 | C1-Si2-O5-C6 -65°; Si2-O5-C6-C7 170°; O5-C6-C7-N8 -141°; C7-N8-C9-C10 114°; C6-C7-C15-C16 45°; C7 on C15 axial; C16 on C15 equatorial; N18 on C19 equatorial | 2.84 |
| 5 | C1-Si2-O5-C6 171°; Si2-O5-C6-C7 179°; O5-C6-C7-N8 -96°; C7-N8-C9-C10 70°; C6-C7-C15-C16 -70° | 4.34 |

CC(=O)Nc1ccccc1C(=O)Nc1ccco1:

| conformer | shape | ΔE (kcal/mol) |
| --- | --- | --- |
| 1 | C1-C2-N4-C5 -177°; C2-N4-C5-C6 -13°; C9-C10-C11-O12 -153°; C10-C11-N13-C14 -179°; C11-N13-C14-C15 3°; hydrogen bond N4-H···O12 1.85 Å | 0.00 |
| 2 | C1-C2-N4-C5 179°; C2-N4-C5-C6 11°; C9-C10-C11-O12 154°; C10-C11-N13-C14 177°; C11-N13-C14-C15 101°; hydrogen bond N4-H···O12 1.84 Å | 2.56 |
| 3 | C1-C2-N4-C5 178°; C2-N4-C5-C6 19°; C9-C10-C11-O12 143°; C10-C11-N13-C14 -24°; C11-N13-C14-C15 -55°; hydrogen bond N4-H···O12 1.90 Å | 2.88 |
| 4 | C1-C2-N4-C5 176°; C2-N4-C5-C6 -12°; C9-C10-C11-O12 -146°; C10-C11-N13-C14 26°; C11-N13-C14-C15 -136°; hydrogen bond N4-H···O12 1.87 Å | 3.45 |
| 5 | C1-C2-N4-C5 178°; C2-N4-C5-C6 14°; C9-C10-C11-O12 145°; C10-C11-N13-C14 -26°; C11-N13-C14-C15 135°; hydrogen bond N4-H···O12 1.89 Å | 3.47 |

C=C(C)[C@@](N)(C#N)CB(O)O:

| conformer | shape | ΔE (kcal/mol) |
| --- | --- | --- |
| 1 | C1-C2-C4-N5 -113°; C2-C4-N5-H17 52°; C2-C4-C8-B9 74°; C4-C8-B9-O10 31°; C8-B9-O10-H21 -7°; hydrogen bond O10-H···N5 1.93 Å | 0.00 |
| 2 | C1-C2-C4-N5 -115°; C2-C4-N5-H17 53°; C2-C4-C8-B9 73°; C4-C8-B9-O10 30°; C8-B9-O10-H21 -6°; hydrogen bond O10-H···N5 1.94 Å | 2.73 |
| 3 | C1-C2-C4-N5 10°; C2-C4-N5-H17 -68°; C2-C4-C8-B9 58°; C4-C8-B9-O10 48°; C8-B9-O10-H21 180°; hydrogen bond N5-H···O10 2.15 Å | 4.46 |
| 4 | C1-C2-C4-N5 -121°; C2-C4-N5-H17 -177°; C2-C4-C8-B9 -53°; C4-C8-B9-O10 106°; C8-B9-O10-H21 -180° | 6.40 |
| 5 | C1-C2-C4-N5 131°; C2-C4-N5-H17 -62°; C2-C4-C8-B9 61°; C4-C8-B9-O10 -146°; C8-B9-O10-H21 -176°; hydrogen bond N5-H···O11 2.16 Å | 7.49 |